Calculated conformers of CN[C@@]12CCNCC[C@]1(CN(C)C)N[C@@H](C=O)C2 (isolated molecules, atoms numbered as in the SMILES, hydrogens last, from a machine-learned potential, ±0.4 kJ/mol):

| conformer | shape | ΔE (kJ/mol) |
| --- | --- | --- |
| 1 | C1-N2-C3-C4 49°; C8-C9-C10-N11 -67°; C9-C10-N11-C12 100°; N14-C15-C16-O17 -20°; hydrogen bond N14-H···N11 2.26 Å | 0.0 |
| 2 | C1-N2-C3-C4 66°; C8-C9-C10-N11 78°; C9-C10-N11-C12 -72°; N14-C15-C16-O17 136°; hydrogen bond N2-H···N11 1.99 Å | 5.7 |
| 3 | C1-N2-C3-C4 64°; C8-C9-C10-N11 -41°; C9-C10-N11-C12 159°; N14-C15-C16-O17 -142° | 5.7 |
| 4 | C1-N2-C3-C4 73°; C8-C9-C10-N11 62°; C9-C10-N11-C12 -117°; N14-C15-C16-O17 8°; hydrogen bond N14-H···O17 2.22 Å | 8.0 |
| 5 | C1-N2-C3-C4 80°; C8-C9-C10-N11 -144°; C9-C10-N11-C12 -139°; N14-C15-C16-O17 153°; hydrogen bond N2-H···N11 2.27 Å; hydrogen bond N14-H···N11 2.17 Å | 11.3 |